Calculated bonds broken and formed (gas phase, 298.15 K, bond dissociation enthalpies in kJ/mol, ±2 kJ/mol)

O=Cc1ccc(C(=O)O)o1 + O -> O=Cc1oc(C(=O)O)cc1O + [H][H]
Broken: C-H in O=Cc1ccc(C(=O)O)o1 508.3, O-H in O 496.4
Formed: C-O in O=Cc1oc(C(=O)O)cc1O 510.5, H-H in [H][H] 435.4
ΔH = 1004.7 - 945.9 = 58.8 kJ/mol